# Vibrations of O[C@H](CF)[C@H](O)CS, C4H9FO2S (computed, isolated molecules, harmonic)

Frequencies (harmonic, cm-1): 73, 82, 138, 171, 215, 258, 274, 294, 422, 457, 474, 487, 525, 669, 755, 810, 841, 947, 1020, 1062, 1068, 1095, 1136, 1169, 1208, 1240, 1253, 1278, 1320, 1355, 1390, 1414, 1430, 1456, 1473, 1518, 2696, 3028, 3070, 3074, 3078, 3134, 3140, 3752, 3779
Zero-point energy: 356.1 kJ/mol
Entropy at 298.15 K (vibrations below 60 cm^-1 counted as 60): 399.7 J/(mol K)
Rotational constants (GHz): 2.997, 0.846, 0.769